Computed reaction enthalpies from bond strengths (gas phase, 298.15 K, bond dissociation enthalpies in kcal/mol, from a machine-learned potential, ±0.5 kcal/mol)

OCCC1CCN=N1 + CCl → C + OCCC1CC(Cl)N=N1; broken H-C in OCCC1CCN=N1 85.8, C-Cl in CCl 83.6; formed H-C in C 104.7, C-Cl in OCCC1CC(Cl)N=N1 67.5; ΔH 169.4 - 172.2 = -2.8 kcal/mol